Electron affinities of radicals, computed (gas phase, 298.15 K, machine-learned potential, ±0.5 kcal/mol):

{"radical": "[NH]c1cc(N)ccn1", "anion": "[NH-]c1cc(N)ccn1", "electron_affinity_kcal_per_mol": 44.3}
{"radical": "Nc1ccnc(C[O])c1", "anion": "Nc1ccnc(C[O-])c1", "electron_affinity_kcal_per_mol": 48.3}
{"radical": "[NH]c1ccnc(N)c1", "anion": "[NH-]c1ccnc(N)c1", "electron_affinity_kcal_per_mol": 50.0}
{"radical": "[NH]c1ccnc(CO)c1", "anion": "[NH-]c1ccnc(CO)c1", "electron_affinity_kcal_per_mol": 58.7}
{"radical": "[NH]c1ccnc([N+](=O)[O-])c1", "anion": "[NH-]c1ccnc([N+](=O)[O-])c1", "electron_affinity_kcal_per_mol": 68.5}
{"radical": "[O]C(=O)c1cc(Cc2ccccc2)ccn1", "anion": "O=C([O-])c1cc(Cc2ccccc2)ccn1", "electron_affinity_kcal_per_mol": 82.1}
{"radical": "[O]C(=O)c1cc(-c2ccccc2)ccn1", "anion": "O=C([O-])c1cc(-c2ccccc2)ccn1", "electron_affinity_kcal_per_mol": 82.7}
{"radical": "[O]C(=O)c1cc(O)ccn1", "anion": "O=C([O-])c1cc(O)ccn1", "electron_affinity_kcal_per_mol": 83.6}
{"radical": "[O]c1ccnc(C(=O)O)c1", "anion": "O=C(O)c1cc([O-])ccn1", "electron_affinity_kcal_per_mol": 84.7}
{"radical": "[O]C(=O)c1cc(F)ccn1", "anion": "O=C([O-])c1cc(F)ccn1", "electron_affinity_kcal_per_mol": 86.3}
{"radical": "[O]C(=O)c1cc([N+](=O)[O-])ccn1", "anion": "O=C([O-])c1cc([N+](=O)[O-])ccn1", "electron_affinity_kcal_per_mol": 92.8}